# Proton affinities, computed (isolated molecules, 298.15 K, ±0.5 kcal/mol)

## CC1CCCC(CO)O1

ion formed: atom, proton affinity (kcal/mol)
CC1CCCC(CO)[OH+]1: O, 207.7

## CS(=O)(=O)c1cc(CN)ccc1C1CC1

CS(=O)(=O)c1cc(C[NH3+])ccc1C1CC1: N, 219.5
CS(=O)(=[OH+])c1cc(CN)ccc1C1CC1: O, 206.0